# Enthalpies of homolysis, computed (gas phase, 298.15 K, from a machine-learned potential, ±0.5 kcal/mol)

## CCS(=O)(=O)NCC(=O)O

bond: radicals formed, enthalpy of homolysis (kcal/mol)
O-H: CCS(=O)(=O)NCC([O])=O + [H], 111.4
C-O: CCS(=O)(=O)NC[C]=O + [OH], 110.0
N-H: CCS(=O)(=O)[N]CC(=O)O + [H], 103.3
C-H: [CH2]CS(=O)(=O)NCC(=O)O + [H], 101.2
C-H: C[CH]S(=O)(=O)NCC(=O)O + [H], 99.3
C-C: [CH3] + [CH2]S(=O)(=O)NCC(=O)O, 93.0
C-C: [CH2]NS(=O)(=O)CC + O=[C]O, 87.3
C-H: CCS(=O)(=O)N[CH]C(=O)O + [H], 85.5
C-N: CCS([NH])(=O)=O + [CH2]C(=O)O, 83.7
C-S: [CH2]C + O=C(O)CN[S](=O)=O, 75.1
N-S: CC[S](=O)=O + [NH]CC(=O)O, 74.4

## CC(=O)OC(C)[N+](=O)[O-]

C-H: [CH2]C(OC(C)=O)[N+](=O)[O-] + [H], 103.6
C-O: C[C]=O + CC([O])[N+](=O)[O-], 99.4
C-H: [CH2]C(=O)OC(C)[N+](=O)[O-] + [H], 98.8
C-H: C[C](OC(C)=O)[N+](=O)[O-] + [H], 97.4
C-C: [CH3] + CC(O[C]=O)[N+](=O)[O-], 97.2
C-C: CC(=O)O[CH][N+](=O)[O-] + [CH3], 93.1
C-O: CC([O])=O + C[CH][N+](=O)[O-], 85.5
C-N: C[CH]OC(C)=O + O=[N+][O-], 60.1

## CSCNOC(C)=O

C-H: [CH2]C(=O)ONCSC + [H], 98.8
C-C: CSCNO[C]=O + [CH3], 95.6
C-H: [CH2]SCNOC(C)=O + [H], 95.3
C-H: CS[CH]NOC(C)=O + [H], 93.2
N-H: CSC[N]OC(C)=O + [H], 89.2
C-S: [CH3] + CC(=O)ONC[S], 75.4
C-S: C[S] + [CH2]NOC(C)=O, 71.2
C-O: CSCN[O] + C[C]=O, 70.1
C-N: [CH2]SC + CC(=O)O[NH], 69.6
N-O: CSC[NH] + CC([O])=O, 58.1

## C=CC=C(OC)C(=O)Cl

C-C: [CH]=C + [CH]=C(OC)C(=O)Cl, 116.8
C-H: [CH]=CC=C(OC)C(=O)Cl + [H], 112.0
C-H: C=C[C]=C(OC)C(=O)Cl + [H], 104.3
C-H: [CH2]OC(=CC=C)C(=O)Cl + [H], 98.3
C-O: C=CC=[C]C(=O)Cl + C[O], 98.3
C-H: C=[C]C=C(OC)C(=O)Cl + [H], 95.7
C-C: C=CC=[C]OC + O=[C]Cl, 94.6
C-Cl: C=CC=C([C]=O)OC + [Cl], 82.3
C-O: C=CC=C([O])C(=O)Cl + [CH3], 55.2

## COCCOC1(OC)CCC(S)CC1

C-H: COCCOC1(OC)[CH]CC(S)CC1 + [H], 100.0
C-H: COCCOC1(OC)C[CH]C(S)CC1 + [H], 98.0
C-H: [CH2]OC1(OCCOC)CCC(S)CC1 + [H], 96.2
C-H: [CH2]OCCOC1(OC)CCC(S)CC1 + [H], 95.5
C-H: CO[CH]COC1(OC)CCC(S)CC1 + [H], 95.3
C-H: COC[CH]OC1(OC)CCC(S)CC1 + [H], 95.0
C-H: COCCOC1(OC)CC[C](S)CC1 + [H], 93.3
C-O: COCCO[C]1CCC(S)CC1 + C[O], 91.2
C-O: COCC[O] + CO[C]1CCC(S)CC1, 90.3
S-H: COCCOC1(OC)CCC([S])CC1 + [H], 87.6
C-O: C[O] + [CH2]COC1(OC)CCC(S)CC1, 85.3
C-O: [CH2]COC + COC1([O])CCC(S)CC1, 84.6
C-O: [CH3] + COC1(OCC[O])CCC(S)CC1, 83.2
C-C: [CH2]OC + [CH2]OC1(OC)CCC(S)CC1, 83.1
C-O: COCCOC1([O])CCC(S)CC1 + [CH3], 82.7
C-S: COCCOC1(OC)CC[CH]CC1 + [SH], 74.8

## O=C(CCl)C(O)O

O-H: [O]C(O)C(=O)CCl + [H], 104.6
C-H: O=C([CH]Cl)C(O)O + [H], 89.6
C-C: O=[C]C(O)O + [CH2]Cl, 82.5
C-C: O=[C]CCl + O[CH]O, 82.3
C-O: O=C([CH]O)CCl + [OH], 80.3
C-H: O=C(CCl)[C](O)O + [H], 76.9
C-Cl: [CH2]C(=O)C(O)O + [Cl], 74.6